Calculated bonds broken and formed (gas phase, 298.15 K, bond dissociation enthalpies in kJ/mol, ±2 kJ/mol):

O=S(=O)(O)OC1CCCC1 + ClCl → O=S(=O)(O)OC1(Cl)CCCC1 + Cl: ΔH -125 kJ/mol
  broken: C-H in O=S(=O)(O)OC1CCCC1 414, Cl-Cl in ClCl 242
  formed: C-Cl in O=S(=O)(O)OC1(Cl)CCCC1 350, H-Cl in Cl 431

CCC1COCO1 + ClCl → CCCl + ClC1COCO1: ΔH -96 kJ/mol
  broken: C-C in CCC1COCO1 363, Cl-Cl in ClCl 242
  formed: C-Cl in CCCl 354, C-Cl in ClC1COCO1 347